Distorted molecules, calculated positions (Å) and forces (eV/Å, ±0.009). Atoms in the order of the SMILES, hydrogens last

**CCC/N=C\[N+](=O)[O-]**

Energy above the relaxed shape: 8.844 eV

atom x y z Fx Fy Fz
C1 1.669 1.338 -0.784 1.426 1.281 3.186
C2 0.304 0.657 -0.938 2.663 3.597 4.845
C3 -0.307 0.660 0.461 5.890 -2.359 1.541
N4 -1.490 0.146 0.490 -12.499 -8.570 0.069
C5 -2.134 -1.256 0.697 23.951 11.543 1.585
N6 -0.993 -2.423 1.028 7.688 19.176 -19.615
O7 0.161 -2.444 0.465 -1.083 2.095 -0.809
O8 -1.242 -3.129 1.699 -8.957 -20.589 20.564
H9 2.075 1.435 -1.694 1.544 -0.373 -3.868
H10 1.782 2.479 -0.559 -1.010 -1.945 0.699
H11 2.472 0.756 -0.198 -1.561 0.887 -0.475
H12 0.574 -0.230 -1.232 0.379 -5.046 -1.931
H13 -0.149 1.280 -1.574 -2.594 1.575 -2.513
H14 0.340 -0.009 1.210 -0.173 1.822 -1.493
H15 -0.408 1.663 0.732 0.324 1.636 0.860
H16 -2.930 -1.516 0.558 -15.987 -4.729 -2.648

**CS(=O)(=O)[C@@H]1CC[C@@H](c2ccco2)C1=O**

Energy above the relaxed shape: 0.157 eV

atom x y z Fx Fy Fz
C1 3.122 0.739 -2.025 0.022 -0.015 -0.018
S2 2.256 1.783 -0.904 -0.031 -0.050 0.027
O3 2.292 3.124 -1.404 0.001 0.045 -0.018
O4 2.711 1.507 0.430 0.004 0.006 -0.002
C5 0.561 1.223 -0.992 0.018 0.010 0.010
C6 -0.330 2.120 -0.122 -0.015 0.010 -0.022
C7 -1.329 1.151 0.521 0.010 -0.010 0.023
C8 -0.496 -0.102 0.814 -0.018 -0.002 -0.001
C9 -1.244 -1.348 1.084 -0.047 -0.023 -0.044
C10 -1.239 -2.239 2.105 -2.198 -0.215 -3.194
C11 -2.191 -3.253 1.759 0.007 0.059 -0.047
C12 -2.696 -2.896 0.556 0.004 0.008 0.003
O13 -2.133 -1.733 0.125 -0.010 -0.003 -0.008
C14 0.417 -0.186 -0.406 0.040 -0.053 -0.028
O15 0.920 -1.179 -0.864 -0.033 0.052 0.026
H16 2.981 -0.296 -1.730 -0.006 0.015 -0.002
H17 2.750 0.921 -3.030 0.004 -0.001 0.015
H18 4.166 1.035 -1.947 -0.007 -0.004 0.002
H19 0.271 1.217 -2.043 -0.004 -0.003 -0.009
H20 0.275 2.591 0.654 0.003 0.004 0.008
H21 -0.804 2.907 -0.701 0.008 -0.011 0.008
H22 -1.789 1.560 1.417 0.004 -0.001 -0.005
H23 -2.123 0.893 -0.181 -0.006 0.000 -0.009
H24 0.170 0.098 1.660 0.002 0.003 0.000
H25 -0.679 -2.187 2.920 2.258 0.196 3.289
H26 -2.458 -4.124 2.329 0.000 -0.010 0.003
H27 -3.426 -3.332 -0.099 -0.009 -0.005 -0.008